Calculated bonds broken and formed (isolated molecules, 298.15 K, bond dissociation enthalpies in kJ/mol, from a machine-learned potential, ±2 kJ/mol)

OCc1ccncc1Cc1ccccc1 + [H][H] -> Cc1ccncc1Cc1ccccc1 + O; broken C-O in OCc1ccncc1Cc1ccccc1 346, H-H in [H][H] 435; formed C-H in Cc1ccncc1Cc1ccccc1 381, O-H in O 496; ΔH 781 - 877 = -96 kJ/mol

C#CCC[SiH3] + [H][H] -> C#C + CC[SiH3]; broken C-C in C#CCC[SiH3] 511, H-H in [H][H] 435; formed C-H in C#C 557, C-H in CC[SiH3] 413; ΔH 946 - 970 = -24 kJ/mol